Calculated positions (Å), relaxed molecules. Atoms in no particular order

Positions:
C1 -0.969 -0.211 -1.239
N2 1.198 0.685 -0.297
H3 1.111 3.682 0.877
C4 0.212 -1.454 0.535
H5 -1.035 -0.621 -2.245
H6 -2.212 -0.254 0.518
H7 -1.158 0.858 -1.290
H8 2.095 0.828 -0.722
H9 1.006 -2.187 0.649
H10 2.490 2.842 0.135
C11 0.747 1.613 0.581
H12 1.038 -1.012 -1.410
C13 1.685 2.760 0.862
H14 2.117 2.619 1.852
H15 -2.867 -1.247 -0.799
O16 -0.342 1.518 1.128
Br17 -0.989 -3.520 -1.043
C18 -1.150 -2.069 0.279
H19 -1.599 -2.544 1.143
H20 0.137 -0.862 1.449
C21 -1.954 -0.921 -0.307
C22 0.439 -0.504 -0.657

Bonds of each atom but hydrogen, with their lengths:
C1: H5 1.088, H7 1.087, C21 1.531, C22 1.551
N2: H8 1.003, C11 1.355, C22 1.456
C4: H9 1.087, C18 1.516, H20 1.092, C22 1.541
C11: N2 1.355, C13 1.508, O16 1.222
C13: H3 1.086, H10 1.088, C11 1.508, H14 1.089
O16: C11 1.222
Br17: C18 1.970
C18: C4 1.516, Br17 1.970, H19 1.083, C21 1.519
C21: C1 1.531, H6 1.092, H15 1.087, C18 1.519
C22: C1 1.551, N2 1.456, C4 1.541, H12 1.088

Double bond: C11=O16

C18 [C@@H]: H19, Br17, C4 clockwise seen from C21

SMILES: CC(=O)N[C@@H]1CC[C@@H](Br)C1

Atoms in the order of the SMILES: C13, C11, O16, N2, C22, C1, C21, C18, Br17, C4

---

Positions:
C1 0.407 -0.796 -2.607
O2 0.196 1.880 -0.242
C3 -0.035 0.859 0.576
F4 0.523 -0.569 2.863
C5 0.258 0.081 -1.397
F6 -0.629 0.903 3.927
F7 1.615 -0.679 -3.151
F8 -1.580 -0.384 2.490
F9 0.235 -2.073 -2.258
H10 -0.164 -1.321 0.312
O11 -0.229 1.263 1.845
N12 0.387 1.375 -1.525
F13 -0.492 -0.502 -3.541
C14 -0.015 -0.331 -0.071
C15 -0.479 0.295 2.776

Bonds of each atom but hydrogen, with their lengths:
C1: C5 1.502, F7 1.330, F9 1.335, F13 1.329
O2: C3 1.329, N12 1.392
C3: O2 1.329, O11 1.346, C14 1.355
F4: C15 1.326
C5: C1 1.502, N12 1.307, C14 1.415
F6: C15 1.310
F7: C1 1.330
F8: C15 1.325
F9: C1 1.335
O11: C3 1.346, C15 1.366
N12: O2 1.392, C5 1.307
F13: C1 1.329
C14: C3 1.355, C5 1.415, H10 1.072
C15: F4 1.326, F6 1.310, F8 1.325, O11 1.366

Aromatic bonds: O2:C3, O2:N12, C3:C14, C5:N12, C5:C14

SMILES: FC(F)(F)Oc1cc(C(F)(F)F)no1

Atoms in the order of the SMILES: F8, C15, F4, F6, O11, C3, C14, C5, C1, F9, F13, F7, N12, O2

---

Positions:
C1 -0.035 -1.063 -0.789
H2 -2.909 -1.452 0.726
Si3 -2.804 -0.605 -0.482
H4 1.482 0.036 -1.845
H5 -0.754 0.333 1.491
C6 -0.691 0.939 0.581
H7 2.120 0.309 2.423
C8 0.719 1.509 0.443
H9 2.723 0.874 0.043
H10 -1.405 1.756 0.699
H11 -3.775 0.504 -0.365
O12 1.988 -1.544 1.664
H13 0.976 2.107 1.319
C14 1.389 -0.526 -0.912
C15 -1.060 0.066 -0.625
C16 1.965 -0.343 1.541
H17 -0.090 -1.731 0.075
H18 -1.027 0.698 -1.523
H19 -0.271 -1.665 -1.668
H20 0.752 2.177 -0.420
C21 1.755 0.398 0.243
H22 2.097 -1.354 -0.956
H23 -3.146 -1.420 -1.666

Bonds of each atom but hydrogen, with their lengths:
C1: C14 1.527, C15 1.534, H17 1.094, H19 1.091
Si3: H2 1.479, H11 1.479, C15 1.874, H23 1.478
C6: H5 1.095, C8 1.527, H10 1.091, C15 1.534
C8: C6 1.527, H13 1.091, H20 1.092, C21 1.532
O12: C16 1.208
C14: C1 1.527, H4 1.093, C21 1.524, H22 1.090
C15: C1 1.534, Si3 1.874, C6 1.534, H18 1.099
C16: H7 1.108, O12 1.208, C21 1.509
C21: C8 1.532, H9 1.097, C14 1.524, C16 1.509

Double bond: O12=C16

C15 [C@@H]: H18, Si3, C6 clockwise seen from C1

SMILES: O=C[C@H]1CC[C@@H]([SiH3])CC1

Atoms in the order of the SMILES: O12, C16, C21, C14, C1, C15, Si3, C6, C8

---

Positions:
C1 -0.117 2.017 0.011
C2 3.479 -1.200 -1.279
S3 1.784 -1.294 -1.511
C4 3.852 0.028 -0.819
C5 0.194 0.917 -0.955
H6 -2.561 1.016 -0.786
C7 2.745 0.908 -0.658
H8 -0.327 0.956 -1.903
H9 4.104 -2.049 -1.495
H10 0.669 2.342 0.676
O11 -2.794 -2.696 1.449
H12 4.875 0.298 -0.607
C13 -2.939 -0.414 0.677
C14 -2.545 -1.334 1.787
H15 -1.500 -1.194 2.071
H16 -3.978 -0.473 0.377
C17 -0.694 0.644 0.247
H18 -0.795 2.792 -0.315
H19 -0.220 0.073 1.031
H20 -3.154 -1.145 2.670
C21 1.550 0.334 -0.996
H22 2.827 1.928 -0.316
H23 -2.325 -2.878 0.631
C24 -2.131 0.423 0.016

Bonds of each atom but hydrogen, with their lengths:
C1: C5 1.497, H10 1.080, C17 1.508, H18 1.080
C2: S3 1.713, C4 1.363, H9 1.076
S3: C2 1.713, C21 1.723
C4: C2 1.363, C7 1.423, H12 1.079
C5: C1 1.497, H8 1.082, C17 1.519, C21 1.477
C7: C4 1.423, C21 1.368, H22 1.079
O11: C14 1.425, H23 0.960
C13: C14 1.495, H16 1.083, C24 1.338
C14: O11 1.425, C13 1.495, H15 1.092, H20 1.089
C17: C1 1.508, C5 1.519, H19 1.080, C24 1.472
C21: S3 1.723, C5 1.477, C7 1.368
C24: H6 1.086, C13 1.338, C17 1.472

Double bond: C13=C24
Aromatic bonds: C2:S3, C2:C4, S3:C21, C4:C7, C7:C21

C13=C24 Z: C14 and C17 on the same side

SMILES: OC/C=C\[C@@H]1C[C@H]1c1cccs1

Atoms in the order of the SMILES: O11, C14, C13, C24, C17, C1, C5, C21, C7, C4, C2, S3

---

Positions:
H1 -0.202 -0.934 2.822
C2 1.763 2.309 -0.638
H3 1.523 -0.787 -1.596
H4 1.195 1.496 -2.481
C5 -0.261 -1.686 2.039
C6 -1.415 0.576 -0.666
C7 1.967 2.173 0.841
H8 3.040 2.178 1.057
H9 -4.227 -1.292 -0.987
C10 1.030 -0.074 -0.929
H11 1.555 3.046 1.352
S12 1.330 -1.899 1.216
H13 -3.500 0.998 -0.396
C14 -2.768 0.248 -0.658
H15 0.256 1.018 1.466
C16 -2.226 -1.990 -1.350
H17 1.711 0.689 2.395
C18 1.340 1.315 -1.422
H19 -0.139 -2.405 -1.617
H20 -2.537 -2.987 -1.625
H21 1.982 3.272 -1.084
C22 -0.877 -1.659 -1.353
H23 -1.053 -1.441 1.338
H24 -0.478 -2.649 2.496
C25 1.651 -0.275 0.472
H26 -1.105 1.583 -0.422
C27 -0.452 -0.378 -0.995
C28 1.338 0.896 1.391
H29 2.735 -0.304 0.325
C30 -3.177 -1.037 -0.992

Bonds of each atom but hydrogen, with their lengths:
C2: C7 1.499, C18 1.335, H21 1.084
C5: H1 1.087, S12 1.804, H23 1.086, H24 1.088
C6: C14 1.392, H26 1.082, C27 1.395
C7: C2 1.499, H8 1.095, H11 1.092, C28 1.526
C10: H3 1.094, C18 1.506, C25 1.546, C27 1.514
S12: C5 1.804, C25 1.815
C14: C6 1.392, H13 1.080, C30 1.389
C16: H20 1.080, C22 1.389, C30 1.393
C18: C2 1.335, H4 1.084, C10 1.506
C22: C16 1.389, H19 1.082, C27 1.396
C25: C10 1.546, S12 1.815, C28 1.521, H29 1.094
C27: C6 1.395, C10 1.514, C22 1.396
C28: C7 1.526, H15 1.091, H17 1.091, C25 1.521
C30: H9 1.081, C14 1.389, C16 1.393

Double bond: C2=C18
Aromatic bonds: C6:C14, C6:C27, C14:C30, C16:C22, C16:C30, C22:C27

SMILES: CS[C@@H]1CCC=C[C@@H]1c1ccccc1

Atoms in the order of the SMILES: C5, S12, C25, C28, C7, C2, C18, C10, C27, C22, C16, C30, C14, C6

---

Positions:
C1 -0.370 -1.336 1.240
C2 0.705 -1.090 -0.992
Br3 -0.487 3.649 -0.126
H4 1.561 -0.435 -1.156
H5 0.033 -2.334 1.341
H6 -1.242 0.906 -0.919
H7 0.120 -1.102 -1.913
C8 0.336 1.866 0.073
H9 -1.423 0.993 0.819
H10 -0.976 -0.958 2.052
C11 -0.126 -0.602 0.154
C12 -0.707 0.777 0.025
H13 1.072 -2.097 -0.806
O14 1.503 1.764 0.210

Bonds of each atom but hydrogen, with their lengths:
C1: H5 1.081, H10 1.081, C11 1.333
C2: H4 1.090, H7 1.091, C11 1.497, H13 1.088
Br3: C8 1.974
C8: Br3 1.974, C12 1.509, O14 1.179
C11: C1 1.333, C2 1.497, C12 1.502
C12: H6 1.093, C8 1.509, H9 1.091, C11 1.502
O14: C8 1.179

Double bonds: C1=C11, C8=O14

SMILES: C=C(C)CC(=O)Br

Atoms in the order of the SMILES: C1, C11, C2, C12, C8, O14, Br3

---

Positions:
H1 -0.282 -2.044 3.171
H2 0.060 0.526 1.671
H3 -2.376 -3.061 2.523
O4 1.326 1.152 -2.008
F5 2.314 3.151 -2.113
H6 -0.617 -0.140 -1.244
C7 2.401 1.874 -2.449
Si8 -1.177 -2.356 2.041
H9 -2.886 -0.259 -0.247
F10 3.546 1.391 -1.998
C11 -0.103 0.280 -0.393
H12 -2.273 -0.156 2.002
O13 -2.538 -1.065 0.144
H14 -0.466 -3.155 1.030
C15 -0.517 0.088 0.863
C16 -1.709 -0.713 1.242
F17 2.398 1.786 -3.767
C18 1.100 1.085 -0.637
O19 1.803 1.619 0.167

Bonds of each atom but hydrogen, with their lengths:
O4: C7 1.368, C18 1.391
F5: C7 1.323
C7: O4 1.368, F5 1.323, F10 1.322, F17 1.321
Si8: H1 1.475, H3 1.472, H14 1.472, C16 1.903
F10: C7 1.322
C11: H6 1.079, C15 1.336, C18 1.468
O13: H9 0.961, C16 1.420
C15: H2 1.085, C11 1.336, C16 1.485
C16: Si8 1.903, H12 1.098, O13 1.420, C15 1.485
F17: C7 1.321
C18: O4 1.391, C11 1.468, O19 1.194
O19: C18 1.194

Double bonds: C11=C15, C18=O19

C16 [C@@H]: H12, O13, Si8 clockwise seen from C15
C11=C15 E: C18 and C16 on opposite sides

SMILES: O=C(/C=C/[C@@H](O)[SiH3])OC(F)(F)F

Atoms in the order of the SMILES: O19, C18, C11, C15, C16, O13, Si8, O4, C7, F17, F5, F10

---

Positions:
C1 -0.355 0.561 -0.205
H2 -1.993 1.954 -0.139
H3 -1.418 0.363 1.648
C4 -0.683 -0.081 0.989
C5 0.886 -1.839 0.496
H6 -1.046 2.003 -1.643
C7 0.597 -0.013 -1.046
C8 -0.065 -1.274 1.339
H9 1.369 -2.766 0.769
H10 1.953 -1.645 -1.357
C11 -1.004 1.850 -0.570
Br12 0.016 3.376 0.122
H13 -0.325 -1.763 2.268
H14 0.857 0.484 -1.972
C15 1.215 -1.207 -0.699

Bonds of each atom but hydrogen, with their lengths:
C1: C4 1.395, C7 1.394, C11 1.489
C4: C1 1.395, H3 1.082, C8 1.388
C5: C8 1.391, H9 1.080, C15 1.391
C7: C1 1.394, H14 1.083, C15 1.389
C8: C4 1.388, C5 1.391, H13 1.082
C11: C1 1.489, H2 1.084, H6 1.085, Br12 1.962
Br12: C11 1.962
C15: C5 1.391, C7 1.389, H10 1.081

Aromatic bonds: C1:C4, C1:C7, C4:C8, C5:C8, C5:C15, C7:C15

SMILES: BrCc1ccccc1

Atoms in the order of the SMILES: Br12, C11, C1, C4, C8, C5, C15, C7